**Conformers (computed, isolated molecules, atoms numbered as in the SMILES, hydrogens last, ±0.004 eV)**

CC(C)(C)[P@@H]CO

conformer: shape, relative energy (eV)
1: C1-C2-P5-C6 -48°; C2-P5-C6-O7 -83°; P5-C6-O7-H20 -52°, 0.000
2: C1-C2-P5-C6 78°; C2-P5-C6-O7 -175°; P5-C6-O7-H20 48°, 0.030
3: C1-C2-P5-C6 50°; C2-P5-C6-O7 54°; P5-C6-O7-H20 -71°, 0.081
4: C1-C2-P5-C6 79°; C2-P5-C6-O7 -174°; P5-C6-O7-H20 -174°, 0.099

CC(=O)O[C@H]1CC[C@H](Cc2ccccc2)CC1

1: C1-C2-O4-C5 -179°; C2-O4-C5-C6 82°; C7-C8-C9-C10 174°; C8-C9-C10-C11 -72°; O4 on C5 equatorial; C9 on C8 equatorial, 0.000
2: C1-C2-O4-C5 180°; C2-O4-C5-C6 82°; C7-C8-C9-C10 62°; C8-C9-C10-C11 70°; O4 on C5 equatorial; C9 on C8 equatorial, 0.002
3: C1-C2-O4-C5 179°; C2-O4-C5-C6 158°; C7-C8-C9-C10 -62°; C8-C9-C10-C11 90°; O4 on C5 equatorial; C9 on C8 equatorial, 0.032
4: C1-C2-O4-C5 180°; C2-O4-C5-C6 79°; C7-C8-C9-C10 59°; C8-C9-C10-C11 72°, 0.262
5: C1-C2-O4-C5 -180°; C2-O4-C5-C6 80°; C7-C8-C9-C10 66°; C8-C9-C10-C11 70°, 0.263

COC(=O)COC(=O)NCCN

1: C1-O2-C3-O4 -1°; O2-C3-C5-O6 -178°; C3-C5-O6-C7 69°; C5-O6-C7-O8 17°; O6-C7-N9-C10 164°, 0.000
2: C1-O2-C3-O4 -1°; O2-C3-C5-O6 -175°; C3-C5-O6-C7 72°; C5-O6-C7-O8 8°; O6-C7-N9-C10 167°, 0.025
3: C1-O2-C3-O4 1°; O2-C3-C5-O6 173°; C3-C5-O6-C7 -72°; C5-O6-C7-O8 -8°; O6-C7-N9-C10 -172°, 0.030
4: C1-O2-C3-O4 3°; O2-C3-C5-O6 11°; C3-C5-O6-C7 72°; C5-O6-C7-O8 3°; O6-C7-N9-C10 174°, 0.059
5: C1-O2-C3-O4 1°; O2-C3-C5-O6 174°; C3-C5-O6-C7 -72°; C5-O6-C7-O8 -8°; O6-C7-N9-C10 -176°, 0.067

CC[C@@]12CC[C@@H](Nc3ccccc3)O[C@H]1N(C)C[C@@H]2NC

1: C1-C2-C3-C4 53°; C5-C6-N7-C8 -175°; C6-N7-C8-C9 17°; C18-C19-N20-C21 73°; C2 on C3 axial; C19 on C3 equatorial; N7 on C6 equatorial; N16 on C15 equatorial, 0.000
2: C1-C2-C3-C4 52°; C5-C6-N7-C8 -175°; C6-N7-C8-C9 -168°; C18-C19-N20-C21 156°; C2 on C3 axial; C19 on C3 equatorial; N7 on C6 equatorial; N16 on C15 equatorial, 0.000
3: C1-C2-C3-C4 52°; C5-C6-N7-C8 -174°; C6-N7-C8-C9 14°; C18-C19-N20-C21 67°; C2 on C3 axial; C19 on C3 equatorial; N7 on C6 equatorial; N16 on C15 equatorial, 0.042

CC[C@@]12CC[C@H](Nc3ccccc3)O[C@@H]1N(C)C[C@@H]2NC

1: C1-C2-C3-C4 52°; C5-C6-N7-C8 156°; C6-N7-C8-C9 -157°; C18-C19-N20-C21 72°; C2 on C3 equatorial; C19 on C3 axial; N7 on C6 equatorial; N16 on C15 equatorial, 0.000
2: C1-C2-C3-C4 171°; C5-C6-N7-C8 176°; C6-N7-C8-C9 -19°; C18-C19-N20-C21 69°; C2 on C3 axial; C19 on C3 equatorial; N7 on C6 axial; N16 on C15 axial, 0.032
3: C1-C2-C3-C4 166°; C5-C6-N7-C8 171°; C6-N7-C8-C9 170°; C18-C19-N20-C21 172°; C2 on C3 axial; C19 on C3 equatorial; N7 on C6 axial; N16 on C15 axial, 0.053
4: C1-C2-C3-C4 65°; C5-C6-N7-C8 68°; C6-N7-C8-C9 21°; C18-C19-N20-C21 75°; C2 on C3 axial; C19 on C3 equatorial; N7 on C6 axial; N16 on C15 axial; hydrogen bond N7-H···N16 2.15 Å, 0.082
5: C1-C2-C3-C4 53°; C5-C6-N7-C8 98°; C6-N7-C8-C9 -27°; C18-C19-N20-C21 70°; C2 on C3 equatorial; C19 on C3 axial; N7 on C6 equatorial; N16 on C15 equatorial, 0.110

C=C[C@@H](OC(=O)CCl)[C@@H]1CO1

1: C1-C2-C3-O4 4°; C2-C3-O4-C5 -149°; C3-O4-C5-O6 -3°; O4-C5-C7-Cl8 -61°; C2-C3-C9-C10 142°, 0.000
2: C1-C2-C3-O4 120°; C2-C3-O4-C5 -158°; C3-O4-C5-O6 1°; O4-C5-C7-Cl8 -178°; C2-C3-C9-C10 31°, 0.012
3: C1-C2-C3-O4 -134°; C2-C3-O4-C5 -151°; C3-O4-C5-O6 1°; O4-C5-C7-Cl8 177°; C2-C3-C9-C10 147°, 0.016
4: C1-C2-C3-O4 129°; C2-C3-O4-C5 -153°; C3-O4-C5-O6 4°; O4-C5-C7-Cl8 70°; C2-C3-C9-C10 147°, 0.018
5: C1-C2-C3-O4 120°; C2-C3-O4-C5 -156°; C3-O4-C5-O6 -4°; O4-C5-C7-Cl8 -77°; C2-C3-C9-C10 33°, 0.027